**Calculated effects of one substituent (gas phase, 298.15 K, ±2 kJ/mol)**

Bond dissociation enthalpy

substituent: molecule; product; bond dissociation enthalpy (kJ/mol)
trimethylsilyl: C=CCC(C#N)C[Si](C)(C)C; C=CC[CH]C[Si](C)(C)C + [C]#N; 494
carboxymethyl: C=CCC(C#N)CCC(=O)O; C=CC[CH]CCC(=O)O + [C]#N; 507
bromo: C=CCC(C#N)CBr; C=CC[CH]CBr + [C]#N; 481
H: C=CCC(C)C#N; C=CC[CH]C + [C]#N; 501
methyl: C=CCC(C#N)CC; C=CC[CH]CC + [C]#N; 504
silyl: C=CCC(C#N)C[SiH3]; C=CC[CH]C[SiH3] + [C]#N; 489

substituent: molecule; product; bond dissociation enthalpy (kJ/mol)
H: CC(=O)Oc1ccccc1; CC(=O)Oc1c[c]ccc1 + [H]; 472
ethynyl: C#Cc1cccc(OC(C)=O)c1; C#Cc1c[c]cc(OC(C)=O)c1 + [H]; 474
acetamido: CC(=O)Nc1cccc(OC(C)=O)c1; CC(=O)Nc1c[c]cc(OC(C)=O)c1 + [H]; 473
acetyl: CC(=O)Oc1cccc(C(C)=O)c1; CC(=O)Oc1c[c]cc(C(C)=O)c1 + [H]; 473
isopropyl: CC(=O)Oc1cccc(C(C)C)c1; CC(=O)Oc1c[c]cc(C(C)C)c1 + [H]; 472
ethyl: CCc1cccc(OC(C)=O)c1; CCc1c[c]cc(OC(C)=O)c1 + [H]; 472
bromo: CC(=O)Oc1cccc(Br)c1; CC(=O)Oc1c[c]cc(Br)c1 + [H]; 472
chloromethyl: CC(=O)Oc1cccc(CCl)c1; CC(=O)Oc1c[c]cc(CCl)c1 + [H]; 474
trifluoromethyl: CC(=O)Oc1cccc(C(F)(F)F)c1; CC(=O)Oc1c[c]cc(C(F)(F)F)c1 + [H]; 475
tert-butyl: CC(=O)Oc1cccc(C(C)(C)C)c1; CC(=O)Oc1c[c]cc(C(C)(C)C)c1 + [H]; 471
dimethylamino: CC(=O)Oc1cccc(N(C)C)c1; CC(=O)Oc1c[c]cc(N(C)C)c1 + [H]; 471
4-methoxyphenyl: COc1ccc(-c2cccc(OC(C)=O)c2)cc1; COc1ccc(-c2c[c]cc(OC(C)=O)c2)cc1 + [H]; 472

Deprotonation enthalpy

substituent: molecule; product; deprotonation enthalpy (kJ/mol)
phenyl: CCOC(=O)C(O)c1ccccc1; CCOC(=O)[C-](O)c1ccccc1; 1479
methylthio: CCOC(=O)C(O)SC; CCOC(=O)[C-](O)SC; 1515
hydroxymethyl: CCOC(=O)C(O)CO; CCOC(=O)[C-](O)CO; 1530
bromo: CCOC(=O)C(O)Br; CCOC(=O)[C-](O)Br; 1539
formyl: CCOC(=O)C(O)C=O; CCOC(=O)[C-](O)C=O; 1410
isopropyl: CCOC(=O)C(O)C(C)C; CCOC(=O)[C-](O)C(C)C; 1551
fluoro: CCOC(=O)C(O)F; CCOC(=O)[C-](O)F; 1577
methoxycarbonyl: CCOC(=O)C(O)C(=O)OC; CCOC(=O)[C-](O)C(=O)OC; 1459
chloro: CCOC(=O)C(O)Cl; CCOC(=O)[C-](O)Cl; 1551
carboxy: CCOC(=O)C(O)C(=O)O; CCOC(=O)[C-](O)C(=O)O; 1441
methoxy: CCOC(=O)C(O)OC; CCOC(=O)[C-](O)OC; 1574
H: CCOC(=O)CO; CCOC(=O)[CH-]O; 1555
acetamido: CCOC(=O)C(O)NC(C)=O; CCOC(=O)[C-](O)NC(C)=O; 1510
nitro: CCOC(=O)C(O)[N+](=O)[O-]; CCOC(=O)[C-](O)[N+](=O)[O-]; 1416
benzyl: CCOC(=O)C(O)Cc1ccccc1; CCOC(=O)[C-](O)Cc1ccccc1; 1537
cyclopropyl: CCOC(=O)C(O)C1CC1; CCOC(=O)[C-](O)C1CC1; 1546
trifluoromethyl: CCOC(=O)C(O)C(F)(F)F; CCOC(=O)[C-](O)C(F)(F)F; 1487
mercapto: CCOC(=O)C(O)S; CCOC(=O)[C-](O)S; 1511
tert-butyl: CCOC(=O)C(O)C(C)(C)C; CCOC(=O)[C-](O)C(C)(C)C; 1558
carbamoyl: CCOC(=O)C(O)C(N)=O; CCOC(=O)[C-](O)C(N)=O; 1446